# Acidities, computed (gas phase, 298.15 K, from a machine-learned potential, ±0.4 kcal/mol)

## N#CCCC#N

ion formed: atom; deprotonation enthalpy (kcal/mol)
N#C[CH-]CC#N: C; 360.1

## N#CCCCC#N

N#C[CH-]CCC#N: C; 362.6